**Acidities of CC(=O)C(C)CS, computed (gas phase, 298.15 K, machine-learned potential, ±0.019 eV)**

| ion formed | atom | deprotonation enthalpy (eV) |
| --- | --- | --- |
| CC(=O)C(C)C[S-] | S | 15.062 |
| [CH2-]C(=O)C(C)CS | C | 15.608 |
| CC(=O)[C-](C)CS | C | 15.614 |